# Proton affinities of C=C(COC=COC(F)(F)F)C(C)=O (calculated, gas phase, 298.15 K, ±0.6 kcal/mol)

ion formed: atom; proton affinity (kcal/mol)
- C=C(COC=COC(F)(F)F)C(C)=[OH+]: O; 207.4